**Proton affinities of C#CN1CCN(OC(C)=O)CC1, calculated (isolated molecules, 298.15 K, from a machine-learned potential, ±0.5 kcal/mol)**

| ion formed | atom | proton affinity (kcal/mol) |
| --- | --- | --- |
| C#CN1CC[NH+](OC(C)=O)CC1 | N | 219.7 |
| C#CN1CCN(OC(C)=[OH+])CC1 | O | 208.5 |
| C#C[NH+]1CCN(OC(C)=O)CC1 | N | 208.1 |